**Reaction enthalpies from bond strengths, computed (gas phase, 298.15 K, bond dissociation enthalpies in kJ/mol, ±1.9 kJ/mol)**

C=CCC(=O)CCl + ammonia (N) → NCCl + C=CCC=O: ΔH 37.1 kJ/mol
  broken: C-C in C=CCC(=O)CCl 332.7, N-H in ammonia (N) 448.6
  formed: C-N in NCCl 372.5, C-H in C=CCC=O 371.7